Conformers of C=CC/C(O)=C/c1cccs1 (computed, isolated molecules, atoms numbered as in the SMILES, hydrogens last, ±0.4 kJ/mol)

conformer: shape | relative energy (kJ/mol)
1: C1-C2-C3-C4 -108°; C2-C3-C4-O5 54°; C3-C4-O5-H17 -16°; C4-C6-C7-C8 4° | 0.0
2: C1-C2-C3-C4 123°; C2-C3-C4-O5 64°; C3-C4-O5-H17 175°; C4-C6-C7-C8 -39° | 1.1
3: C1-C2-C3-C4 -120°; C2-C3-C4-O5 69°; C3-C4-O5-H17 174°; C4-C6-C7-C8 -39° | 2.2
4: C1-C2-C3-C4 -118°; C2-C3-C4-O5 69°; C3-C4-O5-H17 -173°; C4-C6-C7-C8 43° | 2.4
5: C1-C2-C3-C4 126°; C2-C3-C4-O5 64°; C3-C4-O5-H17 -170°; C4-C6-C7-C8 -155° | 2.4